Molecules relaxed and distorted: calculated positions (Å); atoms in the order of the SMILES, hydrogens last

# C[S@@](=O)C[C@@H](CO)C1CC1

Relaxed:
atom x y z
C1 -1.078 1.321 -3.094
S2 -1.427 0.024 -1.910
O3 -1.055 -1.247 -2.605
C4 -0.080 0.422 -0.781
C5 -0.051 -0.407 0.503
C6 0.219 -1.896 0.282
O7 -0.887 -2.611 -0.214
C8 0.998 0.180 1.419
C9 0.656 1.379 2.254
C10 0.835 0.031 2.902
H11 -1.251 2.292 -2.633
H12 -0.049 1.220 -3.434
H13 -1.764 1.176 -3.925
H14 -0.201 1.481 -0.532
H15 0.842 0.293 -1.355
H16 -1.023 -0.323 1.000
H17 0.463 -2.336 1.250
H18 1.096 -2.016 -0.366
H19 -0.984 -2.398 -1.154
H20 2.013 0.132 1.041
H21 -0.354 1.760 2.177
H22 1.414 2.128 2.421
H23 -0.052 -0.476 3.252
H24 1.719 -0.128 3.502

2.964 eV higher:
atom x y z
C1 -1.061 1.284 -3.089
S2 -1.447 0.054 -1.938
O3 -1.028 -1.324 -2.640
C4 -0.138 0.492 -0.763
C5 -0.045 -0.446 0.546
C6 0.252 -1.867 0.331
O7 -0.932 -2.673 -0.230
C8 1.004 0.204 1.554
C9 0.644 1.266 2.243
C10 0.907 0.075 2.868
H11 -1.216 2.243 -2.606
H12 -0.053 1.230 -3.453
H13 -1.736 1.235 -3.857
H14 -0.216 1.438 -0.518
H15 0.885 0.339 -1.304
H16 -1.058 -0.307 0.984
H17 0.439 -2.342 1.297
H18 1.125 -2.007 -0.375
H19 -0.953 -2.423 -1.179
H20 1.972 0.111 1.092
H21 -0.328 1.783 2.126
H22 1.394 2.108 2.436
H23 -0.065 -0.490 3.217
H24 1.762 -0.112 3.530

# O=C(O)C(=O)C(=O)S

Relaxed:
atom x y z
O1 -0.657 1.413 -1.597
C2 0.216 0.894 -0.965
O3 1.457 1.352 -0.806
C4 0.016 -0.445 -0.261
O5 0.255 -1.492 -0.799
C6 -0.567 -0.315 1.156
O7 -0.707 0.786 1.625
S8 -0.965 -1.808 1.978
H9 1.518 2.191 -1.283
H10 -0.567 -2.576 0.953

0.133 eV higher:
atom x y z
O1 -0.643 1.426 -1.629
C2 0.225 0.894 -0.940
O3 1.464 1.358 -0.813
C4 0.026 -0.442 -0.244
O5 0.243 -1.504 -0.822
C6 -0.544 -0.302 1.186
O7 -0.711 0.784 1.649
S8 -0.934 -1.831 2.000
H9 1.552 2.233 -1.284
H10 -0.582 -2.589 0.966

# C=C(CO/C=C\CF)B(O)O

11.670 eV higher:
atom x y z
C1 -0.190 -1.459 -0.417
C2 -0.703 -0.520 -1.082
C3 -1.007 0.897 -0.385
O4 -0.253 0.861 1.042
C5 1.052 0.994 0.799
C6 1.944 0.678 2.116
C7 1.349 0.214 3.195
F8 1.772 -0.931 3.392
B9 -1.457 -0.497 -2.481
O10 -1.413 -1.501 -3.400
O11 -1.804 0.721 -2.978
H12 0.304 -1.387 0.462
H13 0.025 -2.322 -1.120
H14 -1.865 1.034 -0.276
H15 -0.391 1.776 -0.990
H16 1.291 1.499 0.027
H17 2.606 1.003 1.851
H18 1.508 0.733 3.914
H19 0.305 -0.041 3.272
H20 -1.225 -2.547 -2.941
H21 -2.390 0.677 -3.901

Relaxed:
atom x y z
C1 -0.107 -1.456 -0.566
C2 -0.753 -0.413 -1.103
C3 -0.919 0.875 -0.341
O4 -0.302 0.868 0.939
C5 1.033 1.098 0.924
C6 1.821 0.810 1.962
C7 1.334 0.145 3.197
F8 1.929 -1.115 3.322
B9 -1.371 -0.461 -2.541
O10 -1.426 -1.574 -3.327
O11 -1.893 0.697 -3.032
H12 0.322 -1.422 0.426
H13 0.021 -2.384 -1.109
H14 -1.976 1.067 -0.161
H15 -0.538 1.711 -0.933
H16 1.418 1.561 0.022
H17 2.868 1.064 1.889
H18 1.601 0.704 4.092
H19 0.258 -0.003 3.166
H20 -1.063 -2.356 -2.912
H21 -2.257 0.582 -3.913

# O=C(O)[C@@H](O)C(=O)CF

Relaxed:
atom x y z
O1 -1.633 -1.098 -0.859
C2 -0.484 -0.917 -1.152
O3 -0.018 -0.978 -2.393
C4 0.578 -0.591 -0.098
O5 1.846 -0.490 -0.680
C6 0.244 0.717 0.625
O7 1.059 1.606 0.597
C8 -1.067 0.820 1.360
F9 -1.119 1.990 2.061
H10 0.937 -0.806 -2.339
H11 0.547 -1.405 0.632
H12 2.167 0.398 -0.450
H13 -1.168 -0.022 2.046
H14 -1.889 0.774 0.646

0.956 eV higher:
atom x y z
O1 -1.727 -1.060 -0.844
C2 -0.485 -0.933 -1.152
O3 -0.034 -0.925 -2.378
C4 0.564 -0.570 -0.121
O5 1.853 -0.456 -0.696
C6 0.258 0.772 0.591
O7 1.062 1.539 0.650
C8 -1.033 0.835 1.346
F9 -1.180 1.987 2.059
H10 0.965 -0.830 -2.344
H11 0.572 -1.441 0.622
H12 2.163 0.435 -0.455
H13 -1.187 -0.048 2.007
H14 -1.913 0.874 0.716

# CC(=O)C/C=C\OCc1ccc(N)cc1

Relaxed:
atom x y z
C1 -0.036 2.630 0.788
C2 -1.104 2.757 1.844
O3 -1.881 3.685 1.868
C4 -1.167 1.639 2.871
C5 -1.820 0.434 2.259
C6 -1.153 -0.643 1.841
O7 0.193 -0.763 2.001
C8 0.783 -1.821 1.238
C9 0.797 -1.527 -0.232
C10 1.598 -0.502 -0.737
C11 1.596 -0.189 -2.085
C12 0.785 -0.902 -2.976
N13 0.828 -0.630 -4.342
C14 -0.013 -1.931 -2.479
C15 -0.005 -2.233 -1.123
H16 -0.034 1.624 0.370
H17 0.938 2.788 1.253
H18 -0.192 3.369 0.009
H19 -1.741 2.001 3.721
H20 -0.158 1.381 3.193
H21 -2.891 0.443 2.122
H22 -1.654 -1.486 1.380
H23 0.249 -2.754 1.435
H24 1.793 -1.910 1.633
H25 2.228 0.063 -0.061
H26 2.228 0.605 -2.460
H27 0.006 -0.910 -4.849
H28 1.101 0.311 -4.573
H29 -0.640 -2.497 -3.156
H30 -0.635 -3.034 -0.756

0.514 eV higher:
atom x y z
C1 -0.059 2.649 0.761
C2 -1.090 2.759 1.855
O3 -1.880 3.681 1.876
C4 -1.186 1.642 2.875
C5 -1.868 0.421 2.278
C6 -1.121 -0.645 1.853
O7 0.212 -0.777 1.989
C8 0.774 -1.812 1.248
C9 0.798 -1.504 -0.207
C10 1.628 -0.511 -0.734
C11 1.588 -0.182 -2.101
C12 0.781 -0.856 -2.979
N13 0.838 -0.609 -4.336
C14 -0.026 -1.942 -2.471
C15 0.048 -2.254 -1.101
H16 -0.029 1.642 0.345
H17 0.975 2.758 1.248
H18 -0.201 3.340 0.015
H19 -1.727 1.996 3.701
H20 -0.179 1.379 3.204
H21 -2.934 0.407 2.124
H22 -1.643 -1.493 1.372
H23 0.243 -2.795 1.481
H24 1.816 -1.908 1.647
H25 2.247 0.039 -0.087
H26 2.236 0.607 -2.441
H27 0.042 -0.923 -4.871
H28 1.076 0.332 -4.566
H29 -0.635 -2.522 -3.138
H30 -0.652 -3.064 -0.740

# N[C@@H]1O[C@H]1Br

3.589 eV higher:
atom x y z
N1 0.190 0.884 1.378
C2 -0.364 0.157 0.247
O3 -0.057 -1.532 -0.016
C4 0.090 -0.312 -1.062
Br5 -0.503 -0.657 -2.834
H6 1.119 0.569 1.390
H7 -0.440 0.720 2.144
H8 -1.597 0.125 -0.067
H9 1.349 0.255 -1.128

Relaxed:
atom x y z
N1 0.078 0.795 1.218
C2 -0.452 0.023 0.178
O3 0.055 -1.333 -0.061
C4 0.319 -0.329 -0.996
Br5 -0.528 -0.487 -2.712
H6 1.075 0.675 1.318
H7 -0.372 0.602 2.100
H8 -1.527 0.087 0.077
H9 1.352 -0.033 -1.121

# C#C[C@@H]1C=CCC[C@@H]1c1ccc(N)cc1

Relaxed:
atom x y z
C1 -1.179 0.899 -2.725
C2 -1.416 0.235 -1.745
C3 -1.725 -0.548 -0.544
C4 -3.176 -0.358 -0.162
C5 -3.562 0.357 0.894
C6 -2.610 1.083 1.800
C7 -1.211 1.165 1.203
C8 -0.800 -0.194 0.644
C9 0.658 -0.314 0.284
C10 1.420 0.772 -0.143
C11 2.755 0.624 -0.492
C12 3.372 -0.625 -0.431
N13 4.734 -0.766 -0.723
C14 2.619 -1.720 -0.005
C15 1.286 -1.559 0.345
H16 -0.964 1.471 -3.591
H17 -1.564 -1.601 -0.793
H18 -3.913 -0.829 -0.800
H19 -4.619 0.430 1.118
H20 -2.997 2.084 2.000
H21 -2.576 0.574 2.768
H22 -0.492 1.495 1.954
H23 -1.204 1.903 0.396
H24 -1.013 -0.945 1.412
H25 0.970 1.753 -0.208
H26 3.327 1.485 -0.812
H27 5.091 -0.064 -1.349
H28 4.991 -1.688 -1.034
H29 3.084 -2.695 0.063
H30 0.722 -2.422 0.679

1.804 eV higher:
atom x y z
C1 -1.121 0.956 -2.676
C2 -1.373 0.203 -1.755
C3 -1.762 -0.575 -0.562
C4 -3.137 -0.298 -0.263
C5 -3.586 0.350 0.885
C6 -2.570 1.074 1.763
C7 -1.221 1.252 1.215
C8 -0.709 -0.177 0.642
C9 0.720 -0.247 0.239
C10 1.458 0.762 -0.147
C11 2.833 0.606 -0.474
C12 3.390 -0.678 -0.414
N13 4.825 -0.754 -0.676
C14 2.645 -1.738 0.037
C15 1.296 -1.543 0.346
H16 -1.002 1.386 -3.557
H17 -1.545 -1.580 -0.807
H18 -3.884 -0.840 -0.780
H19 -4.610 0.426 1.169
H20 -2.992 2.031 1.979
H21 -2.516 0.545 2.742
H22 -0.441 1.515 1.938
H23 -1.187 1.850 0.387
H24 -1.034 -0.921 1.349
H25 0.911 1.754 -0.202
H26 3.254 1.482 -0.771
H27 5.028 -0.068 -1.311
H28 5.063 -1.647 -1.011
H29 3.112 -2.762 0.021
H30 0.720 -2.428 0.679